Vibrations (computed, gas phase, harmonic):

O=C(Nc1ncncn1)[C@H]1CCCC[C@@H]2CCCCC[C@H]21, C16H24N4O

Harmonic vibrations (cm^-1): 25, 45, 51, 70, 86, 98, 142, 153, 186, 203, 209, 236, 259, 277, 300, 321, 327, 346, 364, 394, 403, 421, 444, 496, 505, 519, 558, 574, 644, 696, 704, 719, 747, 764, 788, 808, 827, 836, 843, 856, 880, 888, 930, 944, 957, 972, 981, 988, 999, 1015, 1023, 1041, 1047, 1053, 1070, 1090, 1114, 1121, 1130, 1141, 1158, 1164, 1172, 1186, 1211, 1229, 1232, 1236, 1240, 1273, 1284, 1293, 1298, 1316, 1317, 1335, 1344, 1356, 1361, 1372, 1375, 1380, 1388, 1392, 1394, 1400, 1402, 1408, 1411, 1424, 1434, 1446, 1484, 1489, 1491, 1494, 1495, 1501, 1505, 1507, 1510, 1537, 1610, 1622, 1764, 3001, 3008, 3009, 3011, 3014, 3017, 3021, 3022, 3026, 3042, 3049, 3050, 3058, 3061, 3063, 3068, 3069, 3073, 3076, 3090, 3100, 3186, 3192, 3583
Zero-point energy: 10.772 eV
Entropy at 298.15 K (vibrations below 60 cm^-1 counted as 60): 573.6 J/(mol K)
Rotational constants (GHz): 0.382, 0.252, 0.224

O=C(Nc1ncncn1)[C@H]1CCCC[C@@H]2CCCCC[C@@H]21, C16H24N4O

Harmonic vibrations (cm^-1): 23, 42, 53, 81, 89, 108, 122, 149, 195, 201, 226, 235, 260, 266, 309, 322, 330, 354, 362, 373, 404, 419, 439, 486, 502, 538, 558, 584, 649, 676, 705, 717, 747, 757, 795, 827, 831, 836, 841, 859, 867, 904, 917, 955, 969, 972, 986, 989, 994, 1005, 1015, 1043, 1048, 1056, 1082, 1099, 1112, 1119, 1124, 1133, 1159, 1169, 1185, 1192, 1203, 1219, 1226, 1239, 1248, 1261, 1287, 1295, 1306, 1314, 1321, 1335, 1339, 1355, 1372, 1372, 1374, 1376, 1385, 1391, 1395, 1396, 1403, 1409, 1410, 1423, 1425, 1445, 1487, 1488, 1490, 1491, 1494, 1496, 1504, 1504, 1510, 1542, 1611, 1623, 1759, 2999, 3009, 3011, 3012, 3014, 3018, 3021, 3023, 3028, 3032, 3052, 3054, 3056, 3060, 3061, 3062, 3069, 3069, 3074, 3079, 3086, 3185, 3192, 3584
Zero-point energy: 10.771 eV
Entropy at 298.15 K (vibrations below 60 cm^-1 counted as 60): 572.9 J/(mol K)
Rotational constants (GHz): 0.574, 0.188, 0.159

O=C(Nc1ncncn1)[C@H]1SCS[C@H]1NS(=O)(=O)c1cccnc1, C12H12N6O3S3

Harmonic vibrations (cm^-1): 26, 36, 47, 57, 66, 77, 83, 89, 110, 132, 161, 168, 184, 188, 218, 226, 266, 295, 317, 347, 359, 382, 396, 410, 413, 424, 454, 494, 537, 554, 572, 606, 613, 628, 675, 702, 709, 712, 717, 736, 756, 762, 777, 809, 820, 831, 881, 916, 952, 960, 978, 984, 987, 997, 1012, 1017, 1041, 1048, 1051, 1103, 1115, 1127, 1143, 1167, 1170, 1190, 1202, 1208, 1220, 1227, 1258, 1265, 1284, 1317, 1356, 1365, 1387, 1408, 1424, 1444, 1448, 1464, 1473, 1501, 1532, 1615, 1617, 1620, 1622, 1750, 3072, 3117, 3119, 3140, 3179, 3194, 3195, 3199, 3203, 3216, 3572, 3582
Zero-point energy: 6.979 eV
Entropy at 298.15 K (vibrations below 60 cm^-1 counted as 60): 639.4 J/(mol K)
Rotational constants (GHz): 0.268, 0.202, 0.156

O=C(Nc1ncncn1)[C@H]1SCS[C@@H]1NS(=O)(=O)c1cccnc1, C12H12N6O3S3

Harmonic vibrations (cm^-1): 8, 19, 39, 52, 59, 67, 80, 93, 111, 147, 150, 183, 190, 208, 215, 221, 262, 284, 316, 361, 366, 385, 402, 409, 415, 463, 480, 497, 556, 558, 571, 607, 628, 634, 673, 702, 712, 718, 723, 733, 750, 758, 767, 822, 833, 851, 869, 888, 928, 957, 987, 988, 990, 1013, 1015, 1039, 1045, 1047, 1051, 1100, 1111, 1123, 1139, 1170, 1183, 1187, 1203, 1214, 1218, 1224, 1255, 1265, 1284, 1296, 1355, 1367, 1385, 1403, 1424, 1442, 1447, 1458, 1459, 1501, 1532, 1615, 1616, 1619, 1621, 1759, 3072, 3110, 3143, 3156, 3174, 3183, 3194, 3200, 3201, 3214, 3570, 3585
Zero-point energy: 6.985 eV
Entropy at 298.15 K (vibrations below 60 cm^-1 counted as 60): 638.7 J/(mol K)
Rotational constants (GHz): 0.268, 0.200, 0.139

O=C(Nc1ncncn1)N(C(F)F)[C@]12CCCC[C@H]1NCC2, C13H18F2N6O

Harmonic vibrations (cm^-1): 23, 36, 41, 47, 92, 101, 122, 138, 160, 170, 190, 218, 220, 253, 285, 310, 344, 354, 362, 380, 393, 412, 437, 488, 508, 559, 561, 590, 613, 649, 656, 685, 697, 721, 765, 784, 813, 820, 835, 884, 887, 906, 928, 940, 945, 954, 984, 987, 1003, 1004, 1010, 1035, 1045, 1063, 1082, 1099, 1103, 1124, 1146, 1159, 1168, 1175, 1181, 1186, 1218, 1238, 1253, 1269, 1283, 1296, 1302, 1308, 1341, 1343, 1360, 1369, 1377, 1379, 1386, 1394, 1396, 1415, 1424, 1450, 1469, 1491, 1495, 1498, 1509, 1513, 1516, 1535, 1547, 1612, 1631, 1792, 3005, 3023, 3025, 3027, 3036, 3045, 3069, 3076, 3084, 3088, 3094, 3131, 3163, 3190, 3193, 3212, 3554, 3608
Zero-point energy: 8.919 eV
Entropy at 298.15 K (vibrations below 60 cm^-1 counted as 60): 585.2 J/(mol K)
Rotational constants (GHz): 0.635, 0.161, 0.152

O=C(Nc1ncncn1)n1cnnc1, C6H5N7O

Harmonic vibrations (cm^-1): 43, 56, 68, 122, 179, 195, 219, 324, 358, 404, 538, 552, 622, 631, 668, 673, 714, 732, 787, 832, 838, 870, 941, 949, 972, 990, 1010, 1050, 1057, 1154, 1172, 1185, 1236, 1266, 1304, 1339, 1367, 1420, 1423, 1449, 1519, 1527, 1552, 1616, 1621, 1804, 3199, 3201, 3288, 3292, 3596
Zero-point energy: 3.591 eV
Entropy at 298.15 K (vibrations below 60 cm^-1 counted as 60): 435.3 J/(mol K)
Rotational constants (GHz): 1.467, 0.494, 0.400